# Conformers, computed (isolated molecules, atoms numbered as in the SMILES, hydrogens last, machine-learned potential, ±0.4 kJ/mol)

## CC[C@]1(NO)N[C@]2(C#N)CC[C@](/C=N/O)([N+](=O)[O-])N[C@H]12

{"conformer": "1", "shape": "C1-C2-C3-N4 -57°; C2-C3-N4-O5 -56°; C3-N4-O5-H27 -132°; C11-C12-C13-N14 19°; C13-N14-O15-H34 179°; hydrogen bond N19-H···O17 2.08 Å", "delta_e_kj_per_mol": 0.0}
{"conformer": "2", "shape": "C1-C2-C3-N4 63°; C2-C3-N4-O5 69°; C3-N4-O5-H27 -123°; C11-C12-C13-N14 129°; C13-N14-O15-H34 179°", "delta_e_kj_per_mol": 1.5}
{"conformer": "3", "shape": "C1-C2-C3-N4 -54°; C2-C3-N4-O5 -74°; C3-N4-O5-H27 124°; C11-C12-C13-N14 17°; C13-N14-O15-H34 180°", "delta_e_kj_per_mol": 3.9}
{"conformer": "4", "shape": "C1-C2-C3-N4 62°; C2-C3-N4-O5 55°; C3-N4-O5-H27 132°; C11-C12-C13-N14 -8°; C13-N14-O15-H34 -179°", "delta_e_kj_per_mol": 10.3}
{"conformer": "5", "shape": "C1-C2-C3-N4 -59°; C2-C3-N4-O5 81°; C3-N4-O5-H27 -124°; C11-C12-C13-N14 14°; C13-N14-O15-H34 -180°", "delta_e_kj_per_mol": 13.1}

## CC[C@]1(NO)N[C@]2(C#N)CC[C@](/C=N\O)([N+](=O)[O-])N[C@@H]12

{"conformer": "1", "shape": "C1-C2-C3-N4 -66°; C2-C3-N4-O5 -78°; C3-N4-O5-H27 126°; C11-C12-C13-N14 -69°; C13-N14-O15-H34 -176°; N6 on C7 equatorial; C8 on C7 axial; C13 on C12 equatorial; N16 on C12 axial; C3 on C20 equatorial", "delta_e_kj_per_mol": 0.0}
{"conformer": "2", "shape": "C1-C2-C3-N4 -65°; C2-C3-N4-O5 -56°; C3-N4-O5-H27 -132°; C11-C12-C13-N14 -174°; C13-N14-O15-H34 177°; N6 on C7 equatorial; C8 on C7 axial; C13 on C12 equatorial; N16 on C12 axial; C3 on C20 equatorial; hydrogen bond N19-H···O15 2.21 Å", "delta_e_kj_per_mol": 6.6}
{"conformer": "3", "shape": "C1-C2-C3-N4 61°; C2-C3-N4-O5 67°; C3-N4-O5-H27 -123°; C11-C12-C13-N14 -174°; C13-N14-O15-H34 178°; N6 on C7 equatorial; C8 on C7 axial; C13 on C12 equatorial; N16 on C12 axial; C3 on C20 equatorial; hydrogen bond N19-H···O15 2.23 Å", "delta_e_kj_per_mol": 6.8}
{"conformer": "4", "shape": "C1-C2-C3-N4 -63°; C2-C3-N4-O5 -56°; C3-N4-O5-H27 -131°; C11-C12-C13-N14 -70°; C13-N14-O15-H34 -177°; N6 on C7 equatorial; C8 on C7 axial; C13 on C12 equatorial; N16 on C12 axial; C3 on C20 equatorial", "delta_e_kj_per_mol": 7.8}
{"conformer": "5", "shape": "C1-C2-C3-N4 -68°; C2-C3-N4-O5 77°; C3-N4-O5-H27 111°; C11-C12-C13-N14 -175°; C13-N14-O15-H34 178°; N6 on C7 equatorial; C8 on C7 axial; C13 on C12 equatorial; N16 on C12 axial; C3 on C20 equatorial; hydrogen bond N19-H···O15 2.21 Å", "delta_e_kj_per_mol": 12.1}